# Conformers (calculated, isolated molecules, atoms numbered as in the SMILES, hydrogens last, from a machine-learned potential, ±0.1 kcal/mol)

## C/C=C/C=N/B(O)O

| conformer | shape | energy above the lowest (kcal/mol) |
| --- | --- | --- |
| 1 | C2-C3-C4-N5 178°; C4-N5-B6-O7 141°; N5-B6-O7-H15 1°; N5-B6-O8-H16 -178° | 0.00 |
| 2 | C2-C3-C4-N5 -2°; C4-N5-B6-O7 -167°; N5-B6-O7-H15 -1°; N5-B6-O8-H16 179° | 2.48 |
| 3 | C2-C3-C4-N5 180°; C4-N5-B6-O7 90°; N5-B6-O7-H15 174°; N5-B6-O8-H16 -174° | 4.30 |
| 4 | C2-C3-C4-N5 1°; C4-N5-B6-O7 93°; N5-B6-O7-H15 175°; N5-B6-O8-H16 -174° | 6.71 |

## C/C=C/C=N\B(O)O

| conformer | shape | energy above the lowest (kcal/mol) |
| --- | --- | --- |
| 1 | C2-C3-C4-N5 -178°; C4-N5-B6-O7 -75°; N5-B6-O7-H15 -172°; N5-B6-O8-H16 0° | 0.00 |
| 2 | C2-C3-C4-N5 -179°; C4-N5-B6-O7 90°; N5-B6-O7-H15 -2°; N5-B6-O8-H16 2° | 0.87 |

## C/C=C\C=N\B(O)O

| conformer | shape | energy above the lowest (kcal/mol) |
| --- | --- | --- |
| 1 | C2-C3-C4-N5 179°; C4-N5-B6-O7 20°; N5-B6-O7-H15 180°; N5-B6-O8-H16 -1° | 0.00 |
| 2 | C2-C3-C4-N5 180°; C4-N5-B6-O7 17°; N5-B6-O7-H15 179°; N5-B6-O8-H16 -1° | 1.03 |
| 3 | C2-C3-C4-N5 4°; C4-N5-B6-O7 148°; N5-B6-O7-H15 1°; N5-B6-O8-H16 -178° | 2.50 |
| 4 | C2-C3-C4-N5 -16°; C4-N5-B6-O7 -97°; N5-B6-O7-H15 -176°; N5-B6-O8-H16 174° | 6.40 |

## C/C=C\C=N/C

| conformer | shape | energy above the lowest (kcal/mol) |
| --- | --- | --- |
| 1 | C2-C3-C4-N5 -180° | 0.00 |
| 2 | C2-C3-C4-N5 59° | 1.51 |

## C/C=C\C=N\C

| conformer | shape | energy above the lowest (kcal/mol) |
| --- | --- | --- |
| 1 | C2-C3-C4-N5 -180° | 0.00 |
| 2 | C2-C3-C4-N5 -18° | 2.33 |

## C/C=C/C=N/C(=O)OC

| conformer | shape | energy above the lowest (kcal/mol) |
| --- | --- | --- |
| 1 | C2-C3-C4-N5 -180°; C4-N5-C6-O7 0°; N5-C6-O8-C9 -180° | 0.00 |
| 2 | C2-C3-C4-N5 0°; C4-N5-C6-O7 1°; N5-C6-O8-C9 -180° | 2.49 |
| 3 | C2-C3-C4-N5 -180°; C4-N5-C6-O7 -1°; N5-C6-O8-C9 0° | 3.85 |
| 4 | C2-C3-C4-N5 1°; C4-N5-C6-O7 -1°; N5-C6-O8-C9 0° | 6.60 |